## Conformers, calculated (isolated molecules, atoms numbered as in the SMILES, hydrogens last, ±0.004 eV)

### CC(=O)N[C@H]1C[C@@]2(S(=O)(=O)c3nonc3CN)COCC[C@@H]12

conformer	shape	energy above the lowest (eV)
1	C1-C2-N4-C5 177°; C2-N4-C5-C6 166°; C6-C7-S8-O9 -55°; C7-S8-C11-N12 48°; N14-C15-C16-N17 117°; hydrogen bond N4-H···O19 2.30 Å	0.000
2	C1-C2-N4-C5 179°; C2-N4-C5-C6 -172°; C6-C7-S8-O9 -41°; C7-S8-C11-N12 -77°; N14-C15-C16-N17 -108°; hydrogen bond N17-H···O9 2.22 Å	0.030
3	C1-C2-N4-C5 174°; C2-N4-C5-C6 167°; C6-C7-S8-O9 -49°; C7-S8-C11-N12 74°; N14-C15-C16-N17 -95°; hydrogen bond N4-H···O19 2.25 Å	0.034
4	C1-C2-N4-C5 177°; C2-N4-C5-C6 163°; C6-C7-S8-O9 -51°; C7-S8-C11-N12 2°; N14-C15-C16-N17 16°; hydrogen bond N4-H···O19 2.25 Å	0.093
5	C1-C2-N4-C5 177°; C2-N4-C5-C6 -39°; C6-C7-S8-O9 86°; C7-S8-C11-N12 84°; N14-C15-C16-N17 -72°; hydrogen bond N17-H···O19 2.11 Å	0.109

### CC(=O)C=C=CCC#N

conformer	shape	energy above the lowest (eV)
1	C1-C2-C4-C5 0°; C5-C6-C7-C8 -117°	0.000
2	C1-C2-C4-C5 1°; C5-C6-C7-C8 -125°	0.016
3	C1-C2-C4-C5 -176°; C5-C6-C7-C8 -122°	0.079

### CC(C)[C@H]1CCO[C@@H]2CCCCC[C@H]21

conformer	shape	energy above the lowest (eV)
1	C1-C2-C4-C5 55°	0.000
2	C1-C2-C4-C5 151°; C2 on C4 axial; C9 on C8 equatorial; C13 on C14 equatorial	0.004
3	C1-C2-C4-C5 87°	0.085
4	C1-C2-C4-C5 180°	0.107
5	C1-C2-C4-C5 -83°; C2 on C4 axial; C9 on C8 equatorial; C13 on C14 equatorial	0.110